Calculated bonds broken and formed (isolated molecules, 298.15 K, bond dissociation enthalpies in kJ/mol, machine-learned potential, ±2 kJ/mol)

CNC(=S)NC(=O)O + O -> CO + NC(=S)NC(=O)O; broken C-N in CNC(=S)NC(=O)O 349.0, O-H in O 496.4; formed C-O in CO 384.1, N-H in NC(=S)NC(=O)O 416.8; ΔH 845.4 - 800.9 = 44.5 kJ/mol

CNC(=S)NOC(F)(F)F + C -> CC + NC(=S)NOC(F)(F)F; broken C-N in CNC(=S)NOC(F)(F)F 351.6, C-H in C 438.0; formed C-C in CC 376.5, N-H in NC(=S)NOC(F)(F)F 419.3; ΔH 789.6 - 795.8 = -6.2 kJ/mol

COCNC(=S)NC(C)(C)C + N -> CN + COCNC(=S)NC(C)C; broken C-C in COCNC(=S)NC(C)(C)C 349.9, N-H in N 448.6; formed C-N in CN 352.4, C-H in COCNC(=S)NC(C)C 399.6; ΔH 798.5 - 752.0 = 46.5 kJ/mol